# Computed electron affinities of radicals (isolated molecules, 298.15 K, from a machine-learned potential, ±2 kJ/mol)

{"radical": "NCC(C(=O)N[CH]C(N)=O)C1CC1", "anion": "NCC(C(=O)N[CH-]C(N)=O)C1CC1", "electron_affinity_kj_per_mol": 152}
{"radical": "NCC(Cc1ccccc1)C(=O)N[CH]C(N)=O", "anion": "NCC(Cc1ccccc1)C(=O)N[CH-]C(N)=O", "electron_affinity_kj_per_mol": 165}
{"radical": "NC[C](C(=O)NCC(N)=O)C1CC1", "anion": "NC[C-](C(=O)NCC(N)=O)C1CC1", "electron_affinity_kj_per_mol": 181}
{"radical": "NC(=O)[CH]NC(=O)C(S)C[N+](=O)[O-]", "anion": "NC(=O)[CH-]NC(=O)C(S)C[N+](=O)[O-]", "electron_affinity_kj_per_mol": 186}
{"radical": "NCC(C(=O)N[CH]C(N)=O)[N+](=O)[O-]", "anion": "NCC(C(=O)N[CH-]C(N)=O)[N+](=O)[O-]", "electron_affinity_kj_per_mol": 194}
{"radical": "NC[C](Cc1ccccc1)C(=O)NCC(N)=O", "anion": "NC[C-](Cc1ccccc1)C(=O)NCC(N)=O", "electron_affinity_kj_per_mol": 195}
{"radical": "NC(=O)C[C](S)C(=O)NCC1CC1", "anion": "NC(=O)C[C-](S)C(=O)NCC1CC1", "electron_affinity_kj_per_mol": 206}
{"radical": "NC(=O)[CH]C(S)C(=O)NCC1CC1", "anion": "NC(=O)[CH-]C(S)C(=O)NCC1CC1", "electron_affinity_kj_per_mol": 229}
{"radical": "NC(=O)CC([S])C(=O)NCC1CC1", "anion": "NC(=O)CC([S-])C(=O)NCC1CC1", "electron_affinity_kj_per_mol": 281}
{"radical": "NC[C](C(=O)NCCl)C(F)(F)F", "anion": "NC[C-](C(=O)NCCl)C(F)(F)F", "electron_affinity_kj_per_mol": 283}
{"radical": "NC(=O)CNC(=O)[C](S)C[N+](=O)[O-]", "anion": "NC(=O)CNC(=O)[C-](S)C[N+](=O)[O-]", "electron_affinity_kj_per_mol": 284}
{"radical": "[NH]C(=O)CNC(=O)C(CN)Cc1ccccc1", "anion": "[NH-]C(=O)CNC(=O)C(CN)Cc1ccccc1", "electron_affinity_kj_per_mol": 328}
{"radical": "NCC(Cc1ccccc1)C(=O)[N]CC(N)=O", "anion": "NCC(Cc1ccccc1)C(=O)[N-]CC(N)=O", "electron_affinity_kj_per_mol": 332}
{"radical": "[NH]C(=O)CNC(=O)C(CN)C1CC1", "anion": "[NH-]C(=O)CNC(=O)C(CN)C1CC1", "electron_affinity_kj_per_mol": 333}
{"radical": "NC(=O)CC(S)C(=O)[N]CC1CC1", "anion": "NC(=O)CC(S)C(=O)[N-]CC1CC1", "electron_affinity_kj_per_mol": 334}
{"radical": "NCC(C(=O)[N]CC(N)=O)C1CC1", "anion": "NCC(C(=O)[N-]CC(N)=O)C1CC1", "electron_affinity_kj_per_mol": 338}
{"radical": "[NH]C(=O)CNC(=O)C(CN)[N+](=O)[O-]", "anion": "[NH-]C(=O)CNC(=O)C(CN)[N+](=O)[O-]", "electron_affinity_kj_per_mol": 341}
{"radical": "NC(=O)CNC(=O)C([S])C[N+](=O)[O-]", "anion": "NC(=O)CNC(=O)C([S-])C[N+](=O)[O-]", "electron_affinity_kj_per_mol": 345}
{"radical": "[NH]C(=O)CNC(=O)C(S)C[N+](=O)[O-]", "anion": "[NH-]C(=O)CNC(=O)C(S)C[N+](=O)[O-]", "electron_affinity_kj_per_mol": 351}
{"radical": "[NH]C(=O)CC(S)C(=O)NCC1CC1", "anion": "[NH-]C(=O)CC(S)C(=O)NCC1CC1", "electron_affinity_kj_per_mol": 351}
{"radical": "NCC(C(=O)[N]CCl)C(F)(F)F", "anion": "NCC(C(=O)[N-]CCl)C(F)(F)F", "electron_affinity_kj_per_mol": 360}
{"radical": "NCC(C(=O)[N]CC(N)=O)[N+](=O)[O-]", "anion": "NCC(C(=O)[N-]CC(N)=O)[N+](=O)[O-]", "electron_affinity_kj_per_mol": 378}
{"radical": "NC(=O)C[N]C(=O)C(S)C[N+](=O)[O-]", "anion": "NC(=O)C[N-]C(=O)C(S)C[N+](=O)[O-]", "electron_affinity_kj_per_mol": 384}